# Calculated isomers (isolated molecules, 298.15 K)

## C17H26 (±3 kJ/mol)

{"isomer": "CC(C)(C)C/C=C/c1cccc(C(C)(C)C)c1", "delta_h_relative_to_the_lowest_isomer_listed_kj_per_mol": 59.9}
{"isomer": "CC(C)(C)[C@H]1CCCC[C@H]1Cc1ccccc1", "delta_h_relative_to_the_lowest_isomer_listed_kj_per_mol": 29.2}
{"isomer": "CC(C)(C)[C@@H]1CC[C@@H](Cc2ccccc2)CC1", "delta_h_relative_to_the_lowest_isomer_listed_kj_per_mol": 11.1}
{"isomer": "C[C@H](CC(C)(C)C)c1ccc2c(c1)CCCC2", "delta_h_relative_to_the_lowest_isomer_listed_kj_per_mol": 0.0}
{"isomer": "C#C[C@H]1CC[C@]2(CC3CCCCC3)CCC[C@H]12", "delta_h_relative_to_the_lowest_isomer_listed_kj_per_mol": 183.8}
{"isomer": "CC(C)(C)[C@H]1CCC[C@@H](Cc2ccccc2)C1", "delta_h_relative_to_the_lowest_isomer_listed_kj_per_mol": 9.9}
{"isomer": "CC(C)[C@H](CCc1ccccc1)CCC1CC1", "delta_h_relative_to_the_lowest_isomer_listed_kj_per_mol": 132.8}

## C8H13NO2S (±0.9 kJ/mol)

{"isomer": "C=C[C@H](N/C=C\\SC)C(=O)OC", "delta_h_relative_to_the_lowest_isomer_listed_kj_per_mol": 0.0}
{"isomer": "C=C[C@H](N/C=C/SC)C(=O)OC", "delta_h_relative_to_the_lowest_isomer_listed_kj_per_mol": 0.0}

## C15H22N2O2 (±1.2 kJ/mol)

{"isomer": "O=C(Nc1ccco1)[C@H]1CCCC[C@@H]2CCCN[C@@H]21", "delta_h_relative_to_the_lowest_isomer_listed_kj_per_mol": 6.7}
{"isomer": "O=C(Nc1ccco1)[C@H]1CCCC[C@H]2CCCN[C@@H]21", "delta_h_relative_to_the_lowest_isomer_listed_kj_per_mol": 6.0}
{"isomer": "O=C(Nc1ccco1)[C@H]1CCCC[C@@H]2CCCN[C@H]21", "delta_h_relative_to_the_lowest_isomer_listed_kj_per_mol": 12.2}
{"isomer": "O=C(Nc1ccco1)[C@H]1CCCC[C@H]2CCCN[C@H]21", "delta_h_relative_to_the_lowest_isomer_listed_kj_per_mol": 0.0}